**Enthalpies of isomers of C5H5BrO3S (computed, gas phase, 298.15 K, ±1.9 kJ/mol)**

isomer	relative enthalpy (kJ/mol)
CS(=O)(=O)c1occc1Br	15
CS(=O)(=O)c1ccc(Br)o1	7
CS(=O)(=O)c1cocc1Br	0